## Bonds broken and formed, calculated (isolated molecules, 298.15 K, bond dissociation enthalpies in kJ/mol, ±2 kJ/mol)

CNC(=O)CC=[N+]=[N-] + OO -> CNC(=O)O + [N-]=[N+]=CCO; broken C-C in CNC(=O)CC=[N+]=[N-] 285, O-O in OO 210; formed C-O in CNC(=O)O 457, C-O in [N-]=[N+]=CCO 321; ΔH 495 - 778 = -283 kJ/mol